Relaxed molecules, calculated positions (bohr). Atoms in the order of the SMILES, hydrogens last

**CC(=O)OC(=O)/C=C\[C@@H](O)[S@@](C)=O**

atom x y z
C1 0.607 -8.308 -1.499
C2 0.583 -5.619 -2.356
O3 1.755 -4.712 -4.045
O4 -1.160 -4.245 -0.930
C5 -0.786 -1.701 -0.559
O6 1.259 -0.720 -0.633
C7 -3.185 -0.444 0.046
C8 -3.340 2.066 0.329
C9 -1.206 3.902 0.083
O10 -2.018 6.390 0.049
S11 0.898 3.613 2.936
C12 3.737 4.611 1.382
O13 0.017 5.828 4.459
H14 -1.312 -9.045 -1.468
H15 1.339 -8.396 0.421
H16 1.783 -9.414 -2.759
H17 -4.836 -1.628 0.221
H18 -5.150 2.916 0.764
H19 -0.033 3.485 -1.553
H20 -1.770 7.020 1.780
H21 4.324 3.123 0.093
H22 3.356 6.375 0.394
H23 5.144 4.901 2.850

Double bonds: C2=O3, C5=O6, C7=C8, S11=O13

Angles: C1–C2–O3 127°, C1–C2–O4 110°, O3–C2–O4 123°, C2–O4–C5 119°, O4–C5–O6 123°, O4–C5–C7 111°, O6–C5–C7 126°, C5–C7–C8 122°, C7–C8–C9 126°, C8–C9–O10 113°, C8–C9–S11 109°, O10–C9–S11 106°, C9–S11–C12 96°, C9–S11–O13 101°, C12–S11–O13 106°

**FCCOCc1ccco1**

atom x y z
F1 -0.552 4.284 2.365
C2 0.577 5.100 0.131
C3 1.266 2.889 -1.526
O4 -0.811 1.795 -2.790
C5 -2.407 0.262 -1.249
C6 -1.081 -1.923 -0.097
C7 -0.305 -2.428 2.296
C8 0.950 -4.821 2.205
C9 0.841 -5.577 -0.240
O10 -0.388 -3.841 -1.675
H11 2.270 6.154 0.652
H12 -0.760 6.341 -0.821
H13 2.289 1.484 -0.408
H14 2.518 3.575 -3.010
H15 -3.262 1.372 0.261
H16 -3.882 -0.392 -2.522
H17 -0.584 -1.217 3.906
H18 1.811 -5.837 3.741
H19 1.512 -7.222 -1.219

Aromatic bonds: C6:C7, C6:O10, C7:C8, C8:C9, C9:O10

Angles: F1–C2–C3 111°, C2–C3–O4 114°, C3–O4–C5 115°, O4–C5–C6 113°, C5–C6–C7 133°, C5–C6–O10 117°, C7–C6–O10 110°, C6–C7–C8 106°, C7–C8–C9 106°, C8–C9–O10 111°, C6–O10–C9 107°